Computed reaction energies (isolated molecules, 298.15 K, from a machine-learned potential, ±0.9 kcal/mol):

reaction: type | heat of reaction (kcal/mol)
COC(=O)c1ccc2ccc(C=O)nc2c1 + nitric acid, O[N+](=O)[O-] = COC(=O)c1ccc2ccc(C=O)nc2c1[N+](=O)[O-] + water, O: nitration of the aromatic ring with nitric acid | -20.4
COC(=O)c1ccc2ccc(C=O)nc2c1 + chlorine, ClCl = COC(=O)c1ccc2c(Cl)cc(C=O)nc2c1 + hydrogen chloride, Cl: chlorination of the aromatic ring | -28.6
COC(=O)c1ccc2ccc(C=O)nc2c1 + methane, C = methyl formate, COC=O + Cc1ccc2ccc(C=O)nc2c1: exchange of groups with methane | 8.7
COC(=O)c1ccc2ccc(C=O)nc2c1 + chlorine, ClCl = O=Cc1ccc2ccc(C(=O)OCCl)cc2n1 + hydrogen chloride, Cl: chlorination of a saturated carbon | -26.4
COC(=O)c1ccc2ccc(C=O)nc2c1 + nitric acid, O[N+](=O)[O-] = COC(=O)c1cc([N+](=O)[O-])c2ccc(C=O)nc2c1 + water, O: nitration of the aromatic ring with nitric acid | -24.8
COC(=O)c1ccc2ccc(C=O)nc2c1 + methanol, CO = COC(=O)c1ccc2ccc(C(O)OC)nc2c1: addition of methanol to the carbonyl group | -11.4
COC(=O)c1ccc2ccc(C=O)nc2c1 + hydrogen cyanide, C#N = COC(=O)c1ccc2ccc(C(O)C#N)nc2c1: addition of hydrogen cyanide to the carbonyl group | -12.6
COC(=O)c1ccc2ccc(C=O)nc2c1 + methane, C = formaldehyde, C=O + COC(=O)c1ccc2ccc(C)nc2c1: exchange of groups with methane | 10.3
COC(=O)c1ccc2ccc(CO)cc2n1 + water, O = methanol, CO + O=C(O)c1ccc2ccc(CO)cc2n1: hydrolysis of the C(=O)-O bond | 1.6
COC(=O)c1ccc2ccc(CO)cc2n1 + chlorine, ClCl = O=C(OCCl)c1ccc2ccc(CO)cc2n1 + hydrogen chloride, Cl: chlorination of a saturated carbon | -28.0
COC(=O)c1ccc2ccc(CO)cc2n1 + nitric acid, O[N+](=O)[O-] = COC(=O)c1ccc2cc([N+](=O)[O-])c(CO)cc2n1 + water, O: nitration of the aromatic ring with nitric acid | -27.8
COC(=O)c1ccc2ccc(CO)cc2n1 = COC(=O)c1ccc2ccc(C=O)cc2n1 + hydrogen, [H][H]: loss of hydrogen from the alcohol | 14.3
COC(=O)c1ccc2ccc(CO)cc2n1 + chlorine, ClCl = COC(=O)c1cc(Cl)c2ccc(CO)cc2n1 + hydrogen chloride, Cl: chlorination of the aromatic ring | -29.0
COC(=O)c1ccc2ccc(CO)cc2n1 + chlorine, ClCl = COC(=O)c1ccc2c(Cl)cc(CO)cc2n1 + hydrogen chloride, Cl: chlorination of the aromatic ring | -28.9
COC(=O)c1ccc2ccc(CO)cc2n1 + methane, C = methyl formate, COC=O + Cc1ccc2ccc(CO)cc2n1: exchange of groups with methane | 5.3
COC(=O)c1ccc2ccc(CO)cc2n1 + methane, C = methanol, CO + COC(=O)c1ccc2ccc(C)cc2n1: exchange of groups with methane | 4.5